Isomers (computed, isolated molecules, 298.15 K, ±1.7 kJ/mol)

**C9H12O2**

isomer,enthalpy above the lowest of these (kJ/mol)
C=CCC(=O)CCC(=O)C=C,0
C=CC(=O)/C=C/[C@@H](O)C(=C)C,55
Cc1ccc([C@@H](C)OO)cc1,112
C=C(C)/C=C/[C@@H](C=O)[C@@H]1CO1,122
C#C/C=C/CO[C@@H](C=C)CO,216
C#CCC(CC#C)(OC)OC,280

**C12H11F3O2**

isomer,enthalpy above the lowest of these (kJ/mol)
CO[C@@H](C=O)/C=C/c1ccc(C(F)(F)F)cc1,0
CO[C@@H](C=O)/C=C\c1ccc(C(F)(F)F)cc1,4

**C5H4ClNO2**

isomer,enthalpy above the lowest of these (kJ/mol)
N#CC(=O)CCC(=O)Cl,0
N#CCC(=O)C(=O)CCl,39
N#CC(=O)CC(=O)CCl,47